# Bonds broken and formed, computed (isolated molecules, 298.15 K, bond dissociation enthalpies in kcal/mol, from a machine-learned potential, ±0.6 kcal/mol)

CCc1ccncc1C(F)(F)F + Cl (hydrogen chloride) → FC(F)(F)c1cnccc1Cl + CC (ethane): ΔH 10.8 kcal/mol
  broken: C-C in CCc1ccncc1C(F)(F)F 103.4, Cl-H in Cl (hydrogen chloride) 103.0
  formed: C-Cl in FC(F)(F)c1cnccc1Cl 94.6, C-H in CC (ethane) 101.0